Proton affinities (calculated, isolated molecules, 298.15 K, ±0.4 kcal/mol):

**NNc1cnsc1**

| ion formed | atom | proton affinity (kcal/mol) |
| --- | --- | --- |
| NNc1c[nH+]sc1 | N | 216.7 |
| N[NH2+]c1cnsc1 | N | 203.6 |
| [NH3+]Nc1cnsc1 | N | 203.2 |

**CC=NOC(C)=O**

| ion formed | atom | proton affinity (kcal/mol) |
| --- | --- | --- |
| CC=[NH+]OC(C)=O | N | 210.3 |
| CC=N[OH+]C(C)=O | O | 180.8 |

**C=CC(=C)OC**

| ion formed | atom | proton affinity (kcal/mol) |
| --- | --- | --- |
| C=CC(=C)[OH+]C | O | 184.7 |

**CN(CCl)C(=O)CF**

| ion formed | atom | proton affinity (kcal/mol) |
| --- | --- | --- |
| CN(CCl)C(=[OH+])CF | O | 206.3 |

**ON=Cc1nc[nH]n1**

| ion formed | atom | proton affinity (kcal/mol) |
| --- | --- | --- |
| ON=Cc1n[nH]c[nH+]1 | N | 217.2 |
| O[NH+]=Cc1nc[nH]n1 | N | 214.5 |
| ON=Cc1nc[nH][nH+]1 | N | 207.6 |

**CS(=O)(=O)C1CN=NN1**

| ion formed | atom | proton affinity (kcal/mol) |
| --- | --- | --- |
| CS(=O)(=[OH+])C1CN=NN1 | O | 187.1 |

**CSCC(=O)Cl**

| ion formed | atom | proton affinity (kcal/mol) |
| --- | --- | --- |
| C[SH+]CC(=O)Cl | S | 191.5 |
| CSCC(=[OH+])Cl | O | 183.7 |

**Cc1cccc(C=O)c1**

| ion formed | atom | proton affinity (kcal/mol) |
| --- | --- | --- |
| Cc1cccc(C=[OH+])c1 | O | 202.1 |